# Bond dissociation enthalpies (calculated, isolated molecules, 298.15 K, from a machine-learned potential, ±2 kJ/mol)

## C=C(C)C=Cc1ccccc1

bond: radicals formed; bond dissociation enthalpy (kJ/mol)
C-C: C=[C]C=Cc1ccccc1 + [CH3]; 374.0
C-C: C=[C]C + [CH]=Cc1ccccc1; 478.2
C-C: [CH]=CC(=C)C + [c]1ccccc1; 490.5
C-H: [CH]=C(C)C=Cc1ccccc1 + [H]; 471.5
C-H: [CH2]C(=C)C=Cc1ccccc1 + [H]; 380.8
C-H: C=C(C)[C]=Cc1ccccc1 + [H]; 433.2
C-H: C=C(C)C=[C]c1ccccc1 + [H]; 436.3
C-H: C=C(C)C=Cc1[c]cccc1 + [H]; 472.1
C-H: C=C(C)C=Cc1c[c]ccc1 + [H]; 470.7
C-H: C=C(C)C=Cc1cc[c]cc1 + [H]; 472.7

## CC(=O)Nc1cccc(CCF)c1

C-C: [CH3] + O=[C]Nc1cccc(CCF)c1; 368.2
C-N: C[C]=O + [NH]c1cccc(CCF)c1; 348.8
C-N: CC([NH])=O + FCCc1c[c]ccc1; 459.6
C-C: CC(=O)Nc1c[c]ccc1 + [CH2]CF; 434.5
C-C: [CH2]c1cccc(NC(C)=O)c1 + [CH2]F; 335.7
C-F: [CH2]Cc1cccc(NC(C)=O)c1 + [F]; 475.2
C-H: [CH2]C(=O)Nc1cccc(CCF)c1 + [H]; 409.7
N-H: CC(=O)[N]c1cccc(CCF)c1 + [H]; 403.1
C-H: CC(=O)Nc1[c]ccc(CCF)c1 + [H]; 473.9
C-H: CC(=O)Nc1c[c]cc(CCF)c1 + [H]; 472.1
C-H: CC(=O)Nc1cc[c]c(CCF)c1 + [H]; 474.7
C-H: CC(=O)Nc1cccc([CH]CF)c1 + [H]; 375.8
C-H: CC(=O)Nc1cccc(C[CH]F)c1 + [H]; 418.0
C-H: CC(=O)Nc1[c]c(CCF)ccc1 + [H]; 473.9